Computed tautomeric equilibria (isolated molecules, 298.15 K, ±2 kJ/mol):

| tautomer A | tautomer B | ΔH (A to B) (kJ/mol) | ΔG (A to B) (kJ/mol) |
| --- | --- | --- | --- |
| CN(C[N+](=O)[O-])C(=O)CP(C)C | CN(C[N+](=O)[O-])C(O)=CP(C)C | 69 | 70 |
| CN(C[N+](=O)[O-])C(=O)CP(C)C | CN(C=[N+]([O-])O)C(O)=CP(C)C | 128 | 128 |
| CN(C[N+](=O)[O-])C(=O)CP(C)C | CN(C=[N+]([O-])O)C(=O)CP(C)C | 60 | 59 |
| CP(C)C1C(=O)NC1c1ccncc1 | CP(C)C1C(O)=NC1c1ccncc1 | 66 | 66 |
| CP(C)C1C(=O)NC1c1ccncc1 | CP(C)C1=C(O)NC1c1ccncc1 | 124 | 124 |
| CC(C[SiH3])OC(=O)CC=O | CC(C[SiH3])OC(=O)C=CO | -15 | -9 |